# Reaction enthalpies from bond strengths (computed, gas phase, 298.15 K, bond dissociation enthalpies in kJ/mol, machine-learned potential, ±2 kJ/mol)

CC(C)(C)c1ccc(Br)nc1 + hydrogen bromide, Br -> bromomethane, CBr + CC(C)c1ccc(Br)nc1: ΔH 25.5 kJ/mol
  broken: C-C in CC(C)(C)c1ccc(Br)nc1 318.2, Br-H in hydrogen bromide, Br 364.7
  formed: C-Br in bromomethane, CBr 293.5, C-H in CC(C)c1ccc(Br)nc1 363.9

CC(C)(C)c1ccc(C#N)cn1 + chlorine, ClCl -> CC(C)(C)c1cc(Cl)c(C#N)cn1 + hydrogen chloride, Cl: ΔH -116.2 kJ/mol
  broken: C-H in CC(C)(C)c1ccc(C#N)cn1 474.8, Cl-Cl in chlorine, ClCl 242.0
  formed: C-Cl in CC(C)(C)c1cc(Cl)c(C#N)cn1 401.9, H-Cl in hydrogen chloride, Cl 431.1